Relaxed molecules: calculated positions (pm); atoms in the order of the SMILES, hydrogens last

C1: at (-92.9, -91.4, 145.7)
Si2: at (-2.2, -56.4, -13.8)
C3: at (182.0, -71.3, 13.3)
C4: at (-56.3, -177.9, -144.9)
C5: at (-43.1, 117.4, -72.4)
Si6: at (0.2, 255.3, 41.5)
F7: at (-40.7, 395.5, -22.9)
H8: at (-75.9, -194.3, 178.1)
H9: at (-200.5, -77.8, 133.6)
H10: at (-60.1, -25.4, 226.0)
H11: at (208.9, -173.4, 41.0)
H12: at (216.4, -5.2, 92.9)
H13: at (237.4, -45.8, -77.1)
H14: at (-163.6, -170.5, -163.4)
H15: at (-34.7, -280.4, -114.5)
H16: at (-4.9, -159.3, -239.2)
H17: at (8.1, 134.1, -167.8)
H18: at (-150.6, 122.1, -92.8)
H19: at (-72.3, 244.1, 169.4)
H20: at (145.2, 260.6, 67.1)

Bonds of each atom but hydrogen, with their lengths:
C1: Si2 186.8, H8 109.2, H9 109.1, H10 109.0
Si2: C1 186.8, C3 186.8, C4 186.8, C5 187.9
C3: Si2 186.8, H11 109.2, H12 109.0, H13 109.0
C4: Si2 186.8, H14 109.1, H15 109.1, H16 109.0
C5: Si2 187.9, Si6 184.0, H17 109.6, H18 109.5
Si6: C5 184.0, F7 159.6, H19 147.4, H20 147.3
F7: Si6 159.6

SMILES: C[Si](C)(C)C[SiH2]F


O1: at (-137.3, -253.4, -82.2)
C2: at (-179.4, -157.9, -23.1)
C3: at (-310.5, -85.1, -54.4)
Cl4: at (-441.0, -180.8, 22.5)
C5: at (-295.0, 49.4, 14.0)
C6: at (-213.8, 16.8, 140.1)
C7: at (-110.0, -85.8, 94.1)
C8: at (22.1, -30.4, 44.9)
C9: at (43.2, 105.4, 22.3)
C10: at (165.2, 151.4, -26.1)
C11: at (267.1, 61.2, -53.2)
C12: at (399.6, 111.4, -102.1)
F13: at (464.0, 19.8, -175.1)
F14: at (386.5, 220.9, -177.8)
F15: at (480.9, 144.2, -0.5)
C16: at (247.7, -74.8, -31.3)
C17: at (125.8, -119.8, 17.3)
H18: at (-331.4, -82.8, -160.7)
H19: at (-237.4, 114.3, -52.6)
H20: at (-390.4, 97.2, 34.5)
H21: at (-279.6, -29.2, 213.8)
H22: at (-169.5, 104.7, 186.2)
H23: at (-89.0, -160.7, 170.6)
H24: at (-34.9, 177.3, 42.5)
H25: at (180.3, 257.0, -43.5)
H26: at (327.0, -144.9, -52.6)
H27: at (110.1, -225.7, 32.5)

Bonds of each atom but hydrogen, with their lengths:
O1: C2 119.9
C2: O1 119.9, C3 153.2, C7 154.1
C3: C2 153.2, Cl4 179.2, C5 151.7, H18 108.4
Cl4: C3 179.2
C5: C3 151.7, C6 153.5, H19 109.4, H20 108.7
C6: C5 153.5, C7 153.0, H21 109.0, H22 108.7
C7: C2 154.1, C6 153.0, C8 151.5, H23 109.1
C8: C7 151.5, C9 139.3, C17 139.7
C9: C8 139.3, C10 139.1, H24 108.1
C10: C9 139.1, C11 138.8, H25 108.1
C11: C10 138.8, C12 149.9, C16 139.1
C12: C11 149.9, F13 133.7, F14 133.8, F15 134.2
F13: C12 133.7
F14: C12 133.8
F15: C12 134.2
C16: C11 139.1, C17 138.7, H26 108.0
C17: C8 139.7, C16 138.7, H27 108.1

Double bond: O1=C2
Aromatic bonds: C8:C9, C8:C17, C9:C10, C10:C11, C11:C16, C16:C17

C3 [C@@H]: H18, Cl4, C5 clockwise seen from C2

SMILES: O=C1[C@@H](Cl)CC[C@@H]1c1ccc(C(F)(F)F)cc1


N1: at (-190.0, 214.6, 84.6)
C2: at (-175.5, 154.8, -13.3)
C3: at (-151.9, 79.1, -136.2)
C4: at (-6.7, 31.6, -144.2)
N5: at (17.7, -64.2, -37.9)
C6: at (102.6, -31.8, 51.7)
Si7: at (136.1, -149.0, 194.6)
H8: at (-175.5, 142.7, -221.5)
H9: at (-218.6, -6.8, -137.7)
H10: at (61.2, 117.4, -139.1)
H11: at (7.1, -19.0, -239.7)
H12: at (155.5, 64.4, 44.7)
H13: at (129.7, -72.9, 320.8)
H14: at (36.3, -256.7, 192.9)
H15: at (272.2, -204.2, 180.1)

Bonds of each atom but hydrogen, with their lengths:
N1: C2 115.6
C2: N1 115.6, C3 146.3
C3: C2 146.3, C4 153.0, H8 109.0, H9 108.8
C4: C3 153.0, N5 145.2, H10 109.5, H11 109.0
N5: C4 145.2, C6 127.6
C6: N5 127.6, Si7 187.8, H12 110.0
Si7: C6 187.8, H13 147.5, H14 146.8, H15 147.6

Double bond: N5=C6
Triple bond: N1#C2

N5=C6 E: C4 and Si7 on opposite sides

SMILES: N#CCC/N=C/[SiH3]


N1: at (364.1, 347.5, -329.4)
C2: at (286.1, 275.3, -283.7)
C3: at (189.8, 185.6, -226.6)
C4: at (228.9, 58.0, -186.2)
C5: at (135.1, -28.2, -130.9)
C6: at (2.3, 10.7, -114.9)
C7: at (-98.2, -80.7, -50.4)
C8: at (-131.6, -40.7, 94.1)
C9: at (-234.7, -136.4, 152.7)
O10: at (-288.8, -91.3, 274.8)
C11: at (-5.0, -32.4, 176.3)
C12: at (62.9, -150.5, 229.7)
O13: at (-14.0, -65.5, 315.9)
C14: at (-35.5, 138.7, -156.3)
C15: at (56.9, 225.9, -211.8)
H16: at (331.7, 27.1, -198.5)
H17: at (165.7, -127.2, -99.8)
H18: at (-190.5, -80.3, -108.6)
H19: at (-59.9, -183.0, -51.1)
H20: at (-177.1, 58.7, 93.3)
H21: at (-318.2, -144.8, 83.2)
H22: at (-191.6, -236.7, 163.2)
H23: at (-214.5, -83.5, 335.5)
H24: at (56.9, 54.7, 157.9)
H25: at (20.6, -248.8, 213.9)
H26: at (169.7, -147.1, 246.9)
H27: at (-138.4, 170.3, -145.2)
H28: at (27.1, 324.7, -243.9)

Bonds of each atom but hydrogen, with their lengths:
N1: C2 115.7
C2: N1 115.7, C3 143.5
C3: C2 143.5, C4 139.4, C15 139.7
C4: C3 139.4, C5 138.9, H16 108.0
C5: C4 138.9, C6 139.3, H17 108.2
C6: C5 139.3, C7 150.4, C14 139.7
C7: C6 150.4, C8 153.6, H18 109.1, H19 109.2
C8: C7 153.6, C9 152.4, C11 151.2, H20 109.3
C9: C8 152.4, O10 141.0, H21 109.0, H22 109.7
O10: C9 141.0, H23 96.3
C11: C8 151.2, C12 146.3, O13 143.8, H24 108.4
C12: C11 146.3, O13 143.4, H25 108.2, H26 108.2
O13: C11 143.8, C12 143.4
C14: C6 139.7, C15 138.6, H27 108.2
C15: C3 139.7, C14 138.6, H28 108.1

Triple bond: N1#C2
Aromatic bonds: C3:C4, C3:C15, C4:C5, C5:C6, C6:C14, C14:C15

C8 [C@@H]: H20, C9, C11 clockwise seen from C7

SMILES: N#Cc1ccc(C[C@@H](CO)[C@@H]2CO2)cc1